# Bond dissociation enthalpies (computed, gas phase, 298.15 K, some bonds left out, from a machine-learned potential, ±2 kJ/mol)

## CCC1CCCC1Cc1ccccc1

{"bond": "C-C", "radicals_formed": "methyl radical, [CH3] + [CH2]C1CCCC1Cc1ccccc1", "bond_dissociation_enthalpy_kj_per_mol": 372.6}
{"bond": "C-C", "radicals_formed": "ethyl radical, [CH2]C + [CH]1CCCC1Cc1ccccc1", "bond_dissociation_enthalpy_kj_per_mol": 361.0}
{"bond": "C-C", "radicals_formed": "CCC1[CH]CCC1 + benzyl radical, [CH2]c1ccccc1", "bond_dissociation_enthalpy_kj_per_mol": 313.4}
{"bond": "C-C", "radicals_formed": "[CH2]C1CCCC1CC + phenyl radical, [c]1ccccc1", "bond_dissociation_enthalpy_kj_per_mol": 430.9}
{"bond": "C-H", "radicals_formed": "[CH2]CC1CCCC1Cc1ccccc1 + hydrogen atom, [H]", "bond_dissociation_enthalpy_kj_per_mol": 423.3}
{"bond": "C-H", "radicals_formed": "C[CH]C1CCCC1Cc1ccccc1 + hydrogen atom, [H]", "bond_dissociation_enthalpy_kj_per_mol": 412.9}
{"bond": "C-H", "radicals_formed": "CC[C]1CCCC1Cc1ccccc1 + hydrogen atom, [H]", "bond_dissociation_enthalpy_kj_per_mol": 399.7}
{"bond": "C-H", "radicals_formed": "CCC1[CH]CCC1Cc1ccccc1 + hydrogen atom, [H]", "bond_dissociation_enthalpy_kj_per_mol": 404.3}
{"bond": "C-H", "radicals_formed": "CCC1C[CH]CC1Cc1ccccc1 + hydrogen atom, [H]", "bond_dissociation_enthalpy_kj_per_mol": 402.7}
{"bond": "C-H", "radicals_formed": "CCC1CC[CH]C1Cc1ccccc1 + hydrogen atom, [H]", "bond_dissociation_enthalpy_kj_per_mol": 404.5}
{"bond": "C-H", "radicals_formed": "CCC1CCC[C]1Cc1ccccc1 + hydrogen atom, [H]", "bond_dissociation_enthalpy_kj_per_mol": 398.1}
{"bond": "C-H", "radicals_formed": "CCC1CCCC1[CH]c1ccccc1 + hydrogen atom, [H]", "bond_dissociation_enthalpy_kj_per_mol": 372.6}
{"bond": "C-H", "radicals_formed": "CCC1CCCC1Cc1[c]cccc1 + hydrogen atom, [H]", "bond_dissociation_enthalpy_kj_per_mol": 470.3}
{"bond": "C-H", "radicals_formed": "CCC1CCCC1Cc1c[c]ccc1 + hydrogen atom, [H]", "bond_dissociation_enthalpy_kj_per_mol": 470.3}
{"bond": "C-H", "radicals_formed": "CCC1CCCC1Cc1cc[c]cc1 + hydrogen atom, [H]", "bond_dissociation_enthalpy_kj_per_mol": 472.2}

## CCC1CCCC1N

{"bond": "C-C", "radicals_formed": "methyl radical, [CH3] + [CH2]C1CCCC1N", "bond_dissociation_enthalpy_kj_per_mol": 371.3}
{"bond": "C-C", "radicals_formed": "ethyl radical, [CH2]C + NC1[CH]CCC1", "bond_dissociation_enthalpy_kj_per_mol": 359.7}
{"bond": "C-N", "radicals_formed": "CCC1[CH]CCC1 + amino radical, [NH2]", "bond_dissociation_enthalpy_kj_per_mol": 350.4}
{"bond": "C-H", "radicals_formed": "[CH2]CC1CCCC1N + hydrogen atom, [H]", "bond_dissociation_enthalpy_kj_per_mol": 422.9}
{"bond": "C-H", "radicals_formed": "C[CH]C1CCCC1N + hydrogen atom, [H]", "bond_dissociation_enthalpy_kj_per_mol": 411.4}
{"bond": "C-H", "radicals_formed": "CC[C]1CCCC1N + hydrogen atom, [H]", "bond_dissociation_enthalpy_kj_per_mol": 398.2}
{"bond": "C-H", "radicals_formed": "CCC1[CH]CCC1N + hydrogen atom, [H]", "bond_dissociation_enthalpy_kj_per_mol": 403.8}
{"bond": "C-H", "radicals_formed": "CCC1C[CH]CC1N + hydrogen atom, [H]", "bond_dissociation_enthalpy_kj_per_mol": 402.4}
{"bond": "C-H", "radicals_formed": "CCC1CC[CH]C1N + hydrogen atom, [H]", "bond_dissociation_enthalpy_kj_per_mol": 408.8}
{"bond": "C-H", "radicals_formed": "CCC1CCC[C]1N + hydrogen atom, [H]", "bond_dissociation_enthalpy_kj_per_mol": 376.5}
{"bond": "N-H", "radicals_formed": "CCC1CCCC1[NH] + hydrogen atom, [H]", "bond_dissociation_enthalpy_kj_per_mol": 419.7}

## CCC1CCCC1N(C)C

{"bond": "C-C", "radicals_formed": "methyl radical, [CH3] + [CH2]C1CCCC1N(C)C", "bond_dissociation_enthalpy_kj_per_mol": 373.9}
{"bond": "C-C", "radicals_formed": "ethyl radical, [CH2]C + CN(C)C1[CH]CCC1", "bond_dissociation_enthalpy_kj_per_mol": 360.1}
{"bond": "C-N", "radicals_formed": "CCC1[CH]CCC1 + C[N]C", "bond_dissociation_enthalpy_kj_per_mol": 319.3}
{"bond": "C-N", "radicals_formed": "CCC1CCCC1[N]C + methyl radical, [CH3]", "bond_dissociation_enthalpy_kj_per_mol": 323.2}
{"bond": "C-H", "radicals_formed": "[CH2]CC1CCCC1N(C)C + hydrogen atom, [H]", "bond_dissociation_enthalpy_kj_per_mol": 424.0}
{"bond": "C-H", "radicals_formed": "CC[C]1CCCC1N(C)C + hydrogen atom, [H]", "bond_dissociation_enthalpy_kj_per_mol": 400.0}
{"bond": "C-H", "radicals_formed": "CCC1[CH]CCC1N(C)C + hydrogen atom, [H]", "bond_dissociation_enthalpy_kj_per_mol": 409.4}
{"bond": "C-H", "radicals_formed": "CCC1C[CH]CC1N(C)C + hydrogen atom, [H]", "bond_dissociation_enthalpy_kj_per_mol": 404.8}
{"bond": "C-H", "radicals_formed": "CCC1CC[CH]C1N(C)C + hydrogen atom, [H]", "bond_dissociation_enthalpy_kj_per_mol": 409.5}
{"bond": "C-H", "radicals_formed": "CCC1CCC[C]1N(C)C + hydrogen atom, [H]", "bond_dissociation_enthalpy_kj_per_mol": 377.2}
{"bond": "C-H", "radicals_formed": "[CH2]N(C)C1CCCC1CC + hydrogen atom, [H]", "bond_dissociation_enthalpy_kj_per_mol": 392.8}

## CCC1CCCC1NC(C)=O

{"bond": "C-C", "radicals_formed": "methyl radical, [CH3] + [CH2]C1CCCC1NC(C)=O", "bond_dissociation_enthalpy_kj_per_mol": 375.6}
{"bond": "C-C", "radicals_formed": "ethyl radical, [CH2]C + CC(=O)NC1[CH]CCC1", "bond_dissociation_enthalpy_kj_per_mol": 360.3}
{"bond": "C-N", "radicals_formed": "CCC1[CH]CCC1 + CC([NH])=O", "bond_dissociation_enthalpy_kj_per_mol": 393.2}
{"bond": "C-N", "radicals_formed": "CCC1CCCC1[NH] + acetyl radical, C[C]=O", "bond_dissociation_enthalpy_kj_per_mol": 405.7}
{"bond": "C-C", "radicals_formed": "CCC1CCCC1N[C]=O + methyl radical, [CH3]", "bond_dissociation_enthalpy_kj_per_mol": 367.6}
{"bond": "C-H", "radicals_formed": "[CH2]CC1CCCC1NC(C)=O + hydrogen atom, [H]", "bond_dissociation_enthalpy_kj_per_mol": 425.2}
{"bond": "C-H", "radicals_formed": "C[CH]C1CCCC1NC(C)=O + hydrogen atom, [H]", "bond_dissociation_enthalpy_kj_per_mol": 412.6}
{"bond": "C-H", "radicals_formed": "CC[C]1CCCC1NC(C)=O + hydrogen atom, [H]", "bond_dissociation_enthalpy_kj_per_mol": 399.3}
{"bond": "C-H", "radicals_formed": "CCC1[CH]CCC1NC(C)=O + hydrogen atom, [H]", "bond_dissociation_enthalpy_kj_per_mol": 405.2}
{"bond": "C-H", "radicals_formed": "CCC1C[CH]CC1NC(C)=O + hydrogen atom, [H]", "bond_dissociation_enthalpy_kj_per_mol": 403.0}
{"bond": "C-H", "radicals_formed": "CCC1CC[CH]C1NC(C)=O + hydrogen atom, [H]", "bond_dissociation_enthalpy_kj_per_mol": 403.9}
{"bond": "C-H", "radicals_formed": "CCC1CCC[C]1NC(C)=O + hydrogen atom, [H]", "bond_dissociation_enthalpy_kj_per_mol": 386.8}
{"bond": "N-H", "radicals_formed": "CCC1CCCC1[N]C(C)=O + hydrogen atom, [H]", "bond_dissociation_enthalpy_kj_per_mol": 444.3}
{"bond": "C-H", "radicals_formed": "[CH2]C(=O)NC1CCCC1CC + hydrogen atom, [H]", "bond_dissociation_enthalpy_kj_per_mol": 415.4}

## CCC1CCCC1O

{"bond": "C-C", "radicals_formed": "methyl radical, [CH3] + [CH2]C1CCCC1O", "bond_dissociation_enthalpy_kj_per_mol": 371.7}
{"bond": "C-C", "radicals_formed": "ethyl radical, [CH2]C + OC1[CH]CCC1", "bond_dissociation_enthalpy_kj_per_mol": 358.9}
{"bond": "C-O", "radicals_formed": "CCC1[CH]CCC1 + hydroxyl radical, [OH]", "bond_dissociation_enthalpy_kj_per_mol": 389.3}
{"bond": "C-H", "radicals_formed": "[CH2]CC1CCCC1O + hydrogen atom, [H]", "bond_dissociation_enthalpy_kj_per_mol": 424.4}
{"bond": "C-H", "radicals_formed": "C[CH]C1CCCC1O + hydrogen atom, [H]", "bond_dissociation_enthalpy_kj_per_mol": 409.0}
{"bond": "C-H", "radicals_formed": "CC[C]1CCCC1O + hydrogen atom, [H]", "bond_dissociation_enthalpy_kj_per_mol": 400.0}
{"bond": "C-H", "radicals_formed": "CCC1[CH]CCC1O + hydrogen atom, [H]", "bond_dissociation_enthalpy_kj_per_mol": 405.6}
{"bond": "C-H", "radicals_formed": "CCC1C[CH]CC1O + hydrogen atom, [H]", "bond_dissociation_enthalpy_kj_per_mol": 404.0}
{"bond": "C-H", "radicals_formed": "CCC1CC[CH]C1O + hydrogen atom, [H]", "bond_dissociation_enthalpy_kj_per_mol": 404.9}
{"bond": "C-H", "radicals_formed": "CCC1CCC[C]1O + hydrogen atom, [H]", "bond_dissociation_enthalpy_kj_per_mol": 391.1}
{"bond": "O-H", "radicals_formed": "CCC1CCCC1[O] + hydrogen atom, [H]", "bond_dissociation_enthalpy_kj_per_mol": 434.0}

## CCC1CCCC1OC

{"bond": "C-C", "radicals_formed": "methyl radical, [CH3] + [CH2]C1CCCC1OC", "bond_dissociation_enthalpy_kj_per_mol": 374.8}
{"bond": "C-C", "radicals_formed": "ethyl radical, [CH2]C + COC1[CH]CCC1", "bond_dissociation_enthalpy_kj_per_mol": 362.0}
{"bond": "C-O", "radicals_formed": "CCC1[CH]CCC1 + methoxy radical, C[O]", "bond_dissociation_enthalpy_kj_per_mol": 352.1}
{"bond": "C-O", "radicals_formed": "CCC1CCCC1[O] + methyl radical, [CH3]", "bond_dissociation_enthalpy_kj_per_mol": 342.7}
{"bond": "C-H", "radicals_formed": "[CH2]CC1CCCC1OC + hydrogen atom, [H]", "bond_dissociation_enthalpy_kj_per_mol": 424.6}
{"bond": "C-H", "radicals_formed": "C[CH]C1CCCC1OC + hydrogen atom, [H]", "bond_dissociation_enthalpy_kj_per_mol": 410.6}
{"bond": "C-H", "radicals_formed": "CC[C]1CCCC1OC + hydrogen atom, [H]", "bond_dissociation_enthalpy_kj_per_mol": 399.2}
{"bond": "C-H", "radicals_formed": "CCC1[CH]CCC1OC + hydrogen atom, [H]", "bond_dissociation_enthalpy_kj_per_mol": 405.0}
{"bond": "C-H", "radicals_formed": "CCC1C[CH]CC1OC + hydrogen atom, [H]", "bond_dissociation_enthalpy_kj_per_mol": 402.2}
{"bond": "C-H", "radicals_formed": "CCC1CC[CH]C1OC + hydrogen atom, [H]", "bond_dissociation_enthalpy_kj_per_mol": 406.2}
{"bond": "C-H", "radicals_formed": "CCC1CCC[C]1OC + hydrogen atom, [H]", "bond_dissociation_enthalpy_kj_per_mol": 393.0}
{"bond": "C-H", "radicals_formed": "[CH2]OC1CCCC1CC + hydrogen atom, [H]", "bond_dissociation_enthalpy_kj_per_mol": 399.0}

## CCC1CCCC1S

{"bond": "C-C", "radicals_formed": "methyl radical, [CH3] + [CH2]C1CCCC1S", "bond_dissociation_enthalpy_kj_per_mol": 373.5}
{"bond": "C-C", "radicals_formed": "ethyl radical, [CH2]C + SC1[CH]CCC1", "bond_dissociation_enthalpy_kj_per_mol": 358.2}
{"bond": "C-S", "radicals_formed": "CCC1[CH]CCC1 + sulfanyl radical, [SH]", "bond_dissociation_enthalpy_kj_per_mol": 303.7}
{"bond": "C-H", "radicals_formed": "[CH2]CC1CCCC1S + hydrogen atom, [H]", "bond_dissociation_enthalpy_kj_per_mol": 423.8}
{"bond": "C-H", "radicals_formed": "C[CH]C1CCCC1S + hydrogen atom, [H]", "bond_dissociation_enthalpy_kj_per_mol": 413.8}
{"bond": "C-H", "radicals_formed": "CC[C]1CCCC1S + hydrogen atom, [H]", "bond_dissociation_enthalpy_kj_per_mol": 392.8}
{"bond": "C-H", "radicals_formed": "CCC1[CH]CCC1S + hydrogen atom, [H]", "bond_dissociation_enthalpy_kj_per_mol": 404.5}
{"bond": "C-H", "radicals_formed": "CCC1C[CH]CC1S + hydrogen atom, [H]", "bond_dissociation_enthalpy_kj_per_mol": 402.9}
{"bond": "C-H", "radicals_formed": "CCC1CC[CH]C1S + hydrogen atom, [H]", "bond_dissociation_enthalpy_kj_per_mol": 402.3}
{"bond": "C-H", "radicals_formed": "CCC1CCC[C]1S + hydrogen atom, [H]", "bond_dissociation_enthalpy_kj_per_mol": 381.9}
{"bond": "S-H", "radicals_formed": "CCC1CCCC1[S] + hydrogen atom, [H]", "bond_dissociation_enthalpy_kj_per_mol": 365.5}

## CCC1CCCC1S(C)(=O)=O

{"bond": "C-C", "radicals_formed": "methyl radical, [CH3] + [CH2]C1CCCC1S(C)(=O)=O", "bond_dissociation_enthalpy_kj_per_mol": 376.1}
{"bond": "C-C", "radicals_formed": "ethyl radical, [CH2]C + CS(=O)(=O)C1[CH]CCC1", "bond_dissociation_enthalpy_kj_per_mol": 363.0}
{"bond": "C-S", "radicals_formed": "CCC1[CH]CCC1 + C[S](=O)=O", "bond_dissociation_enthalpy_kj_per_mol": 299.5}
{"bond": "C-S", "radicals_formed": "CCC1CCCC1[S](=O)=O + methyl radical, [CH3]", "bond_dissociation_enthalpy_kj_per_mol": 298.3}
{"bond": "C-H", "radicals_formed": "[CH2]CC1CCCC1S(C)(=O)=O + hydrogen atom, [H]", "bond_dissociation_enthalpy_kj_per_mol": 424.6}
{"bond": "C-H", "radicals_formed": "C[CH]C1CCCC1S(C)(=O)=O + hydrogen atom, [H]", "bond_dissociation_enthalpy_kj_per_mol": 413.1}
{"bond": "C-H", "radicals_formed": "CC[C]1CCCC1S(C)(=O)=O + hydrogen atom, [H]", "bond_dissociation_enthalpy_kj_per_mol": 397.4}
{"bond": "C-H", "radicals_formed": "CCC1[CH]CCC1S(C)(=O)=O + hydrogen atom, [H]", "bond_dissociation_enthalpy_kj_per_mol": 413.4}
{"bond": "C-H", "radicals_formed": "CCC1C[CH]CC1S(C)(=O)=O + hydrogen atom, [H]", "bond_dissociation_enthalpy_kj_per_mol": 414.6}
{"bond": "C-H", "radicals_formed": "CCC1CC[CH]C1S(C)(=O)=O + hydrogen atom, [H]", "bond_dissociation_enthalpy_kj_per_mol": 406.9}
{"bond": "C-H", "radicals_formed": "CCC1CCC[C]1S(C)(=O)=O + hydrogen atom, [H]", "bond_dissociation_enthalpy_kj_per_mol": 407.4}
{"bond": "C-H", "radicals_formed": "[CH2]S(=O)(=O)C1CCCC1CC + hydrogen atom, [H]", "bond_dissociation_enthalpy_kj_per_mol": 437.4}